## Conformers, computed (isolated molecules, atoms numbered as in the SMILES, hydrogens last, ±0.004 eV)

### CN(C)c1cc(Cl)c2c(O[C@@]3(C#CC#N)CNCS3)cccc2c1

| conformer | shape | relative energy (eV) |
| --- | --- | --- |
| 1 | C1-N2-C4-C5 27°; C8-C9-O10-C11 160°; C9-O10-C11-C12 74° | 0.000 |
| 2 | C1-N2-C4-C5 27°; C8-C9-O10-C11 -93°; C9-O10-C11-C12 44° | 0.060 |
| 3 | C1-N2-C4-C5 -35°; C8-C9-O10-C11 -175°; C9-O10-C11-C12 59° | 0.118 |
| 4 | C1-N2-C4-C5 -28°; C8-C9-O10-C11 102°; C9-O10-C11-C12 70° | 0.118 |
| 5 | C1-N2-C4-C5 -170°; C8-C9-O10-C11 -136°; C9-O10-C11-C12 40° | 0.138 |

### CN(C)c1cc(F)cc([C@@H](Br)CO)c1

| conformer | shape | relative energy (eV) |
| --- | --- | --- |
| 1 | C1-N2-C4-C5 -18°; C8-C9-C10-Br11 122°; C9-C10-C12-O13 175°; C10-C12-O13-H26 59° | 0.000 |
| 2 | C1-N2-C4-C5 165°; C8-C9-C10-Br11 -62°; C9-C10-C12-O13 175°; C10-C12-O13-H26 60° | 0.002 |
| 3 | C1-N2-C4-C5 165°; C8-C9-C10-Br11 -63°; C9-C10-C12-O13 61°; C10-C12-O13-H26 -63° | 0.017 |
| 4 | C1-N2-C4-C5 -164°; C8-C9-C10-Br11 -64°; C9-C10-C12-O13 61°; C10-C12-O13-H26 -64° | 0.019 |
| 5 | C1-N2-C4-C5 166°; C8-C9-C10-Br11 119°; C9-C10-C12-O13 60°; C10-C12-O13-H26 -62° | 0.022 |

### CN(C)c1cc(F)ccc1NC(=O)c1nncn1P(C)C

| conformer | shape | relative energy (eV) |
| --- | --- | --- |
| 1 | C1-N2-C4-C5 -104°; C9-C10-N11-C12 16°; C10-N11-C12-O13 -1°; N11-C12-C14-N15 -4°; C17-N18-P19-C20 129° | 0.000 |
| 2 | C1-N2-C4-C5 -25°; C9-C10-N11-C12 -12°; C10-N11-C12-O13 -1°; N11-C12-C14-N15 -6°; C17-N18-P19-C20 -106° | 0.031 |

### CN(C)c1cc(/N=C\C2(Oc3nnon3)CCCC2)ccn1

| conformer | shape | relative energy (eV) |
| --- | --- | --- |
| 1 | C1-N2-C4-C5 162°; C5-C6-N7-C8 -110°; N7-C8-C9-O10 26°; C8-C9-O10-C11 63°; C9-O10-C11-N12 178° | 0.000 |
| 2 | C1-N2-C4-C5 -13°; C5-C6-N7-C8 107°; N7-C8-C9-O10 -29°; C8-C9-O10-C11 -66°; C9-O10-C11-N12 12° | 0.060 |
| 3 | C1-N2-C4-C5 11°; C5-C6-N7-C8 -111°; N7-C8-C9-O10 24°; C8-C9-O10-C11 65°; C9-O10-C11-N12 178° | 0.074 |
| 4 | C1-N2-C4-C5 164°; C5-C6-N7-C8 76°; N7-C8-C9-O10 26°; C8-C9-O10-C11 67°; C9-O10-C11-N12 -9° | 0.101 |
| 5 | C1-N2-C4-C5 163°; C5-C6-N7-C8 -81°; N7-C8-C9-O10 65°; C8-C9-O10-C11 54°; C9-O10-C11-N12 2° | 0.113 |

### CN(C)c1cc(/N=C/C2CC[C@@H]3CCCCCC[C@H]3CC2)[nH]n1

| conformer | shape | relative energy (eV) |
| --- | --- | --- |
| 1 | C1-N2-C4-C5 30°; C5-C6-N7-C8 2°; N7-C8-C9-C10 -118° | 0.000 |
| 2 | C1-N2-C4-C5 165°; C5-C6-N7-C8 6°; N7-C8-C9-C10 125° | 0.009 |
| 3 | C1-N2-C4-C5 -27°; C5-C6-N7-C8 8°; N7-C8-C9-C10 5° | 0.015 |
| 4 | C1-N2-C4-C5 27°; C5-C6-N7-C8 -13°; N7-C8-C9-C10 113° | 0.090 |
| 5 | C1-N2-C4-C5 -164°; C5-C6-N7-C8 -16°; N7-C8-C9-C10 -10° | 0.092 |

### CN(C)c1cc(/N=C/[C@@H]2CC[C@H]3CCCCCC[C@H]3CC2)[nH]n1

| conformer | shape | relative energy (eV) |
| --- | --- | --- |
| 1 | C1-N2-C4-C5 -164°; C5-C6-N7-C8 -6°; N7-C8-C9-C10 5° | 0.000 |
| 2 | C1-N2-C4-C5 -162°; C5-C6-N7-C8 20°; N7-C8-C9-C10 -116° | 0.010 |
| 3 | C1-N2-C4-C5 -26°; C5-C6-N7-C8 1°; N7-C8-C9-C10 9° | 0.045 |
| 4 | C1-N2-C4-C5 163°; C5-C6-N7-C8 6°; N7-C8-C9-C10 10° | 0.045 |
| 5 | C1-N2-C4-C5 165°; C5-C6-N7-C8 17°; N7-C8-C9-C10 127° | 0.061 |